# Electron affinities of radicals (calculated, gas phase, 298.15 K, ±2 kJ/mol)

radical,anion,electron affinity (kJ/mol)
[O]C(=O)Cc1cccnc1Cc1ccccc1,O=C([O-])Cc1cccnc1Cc1ccccc1,366.0
O=C(O)[CH]c1cccnc1Cc1ccccc1,O=C(O)[CH-]c1cccnc1Cc1ccccc1,210.8
[O]C(=O)c1nccc(S)n1,O=C([O-])c1nccc(S)n1,346.6
O=C(O)c1nccc([S])n1,O=C(O)c1nccc([S-])n1,363.4
CN(C)c1ccnc(C([O])=O)n1,CN(C)c1ccnc(C(=O)[O-])n1,330.8
C[N]S(=O)(=O)CC#N,C[N-]S(=O)(=O)CC#N,335.4
CNS(=O)(=O)[CH]C#N,CNS(=O)(=O)[CH-]C#N,300.0